Enthalpies of isomers (computed, isolated molecules, 298.15 K, from a machine-learned potential, ±0.3 kcal/mol)

**C15H27ClN2O2**

{"isomer": "N[C@H]1CC[C@H](/C=N/O)[C@H](OC2CCCCCCC2)[C@H]1Cl", "relative_enthalpy_kcal_per_mol": 0.0}
{"isomer": "N[C@H]1CC[C@H](/C=N/O)[C@@H](OC2CCCCCCC2)[C@H]1Cl", "relative_enthalpy_kcal_per_mol": 0.2}
{"isomer": "N[C@H]1CC[C@H](/C=N/O)[C@@H](OC2CCCCCCC2)[C@@H]1Cl", "relative_enthalpy_kcal_per_mol": 0.5}
{"isomer": "N[C@H]1CC[C@H](/C=N/O)[C@H](OC2CCCCCCC2)[C@@H]1Cl", "relative_enthalpy_kcal_per_mol": 0.7}

**C4H12O2SSi**

{"isomer": "CCC[SiH2]S(C)(=O)=O", "relative_enthalpy_kcal_per_mol": 0.0}
{"isomer": "COC[SiH2]C[S@](C)=O", "relative_enthalpy_kcal_per_mol": 24.1}

**C8H12O4**

{"isomer": "CC(=O)O[C@H](CC=O)C[C@@H]1CO1", "relative_enthalpy_kcal_per_mol": 0.0}
{"isomer": "CC(=O)O[C@H](CC=O)C[C@H]1CO1", "relative_enthalpy_kcal_per_mol": 0.8}

**C10H18FN**

{"isomer": "C=C[C@H](CF)N/C=C/C(C)(C)C", "relative_enthalpy_kcal_per_mol": 0.0}
{"isomer": "C=C[C@H](CF)N/C=C\\C(C)(C)C", "relative_enthalpy_kcal_per_mol": 1.7}